Calculated vibrations (isolated molecules, harmonic)

**C=C[C@@]1(/C=C/N)C[C@@H](N)[C@@H](C(C)C)N1, C11H21N3**

Harmonic vibrations (cm^-1): 34, 62, 77, 106, 117, 152, 178, 197, 219, 240, 249, 270, 291, 300, 322, 348, 357, 386, 401, 427, 444, 488, 519, 589, 614, 647, 669, 768, 798, 831, 842, 848, 880, 904, 924, 928, 952, 971, 976, 997, 1004, 1016, 1039, 1062, 1070, 1086, 1123, 1138, 1151, 1182, 1190, 1208, 1213, 1244, 1275, 1298, 1314, 1320, 1332, 1337, 1344, 1357, 1369, 1396, 1406, 1416, 1420, 1433, 1452, 1489, 1493, 1505, 1509, 1523, 1653, 1655, 1685, 1724, 2913, 3020, 3024, 3042, 3065, 3077, 3092, 3100, 3101, 3109, 3118, 3122, 3138, 3152, 3184, 3242, 3490, 3556, 3561, 3573, 3668
Zero-point energy: 826.1 kJ/mol
Entropy at 298.15 K (vibrations below 60 cm^-1 counted as 60): 516.7 J/(mol K)
Rotational constants (GHz): 1.045, 0.418, 0.371

**C=C[C@@]1(/C=C/N)C[C@H](N)[C@@H](C(C)C)N1, C11H21N3**

Harmonic vibrations (cm^-1): 41, 71, 90, 97, 120, 144, 188, 194, 222, 231, 253, 268, 299, 321, 330, 337, 355, 370, 390, 410, 451, 500, 520, 567, 608, 646, 662, 740, 790, 804, 835, 856, 887, 904, 930, 948, 955, 970, 976, 982, 1008, 1024, 1044, 1058, 1083, 1091, 1098, 1136, 1162, 1183, 1201, 1211, 1244, 1263, 1266, 1280, 1308, 1316, 1332, 1340, 1360, 1373, 1386, 1397, 1404, 1404, 1414, 1426, 1458, 1495, 1497, 1502, 1511, 1525, 1656, 1660, 1682, 1730, 2977, 3010, 3019, 3022, 3036, 3042, 3091, 3093, 3096, 3106, 3124, 3136, 3136, 3152, 3186, 3243, 3495, 3539, 3561, 3580, 3667
Zero-point energy: 826.0 kJ/mol
Entropy at 298.15 K (vibrations below 60 cm^-1 counted as 60): 515.3 J/(mol K)
Rotational constants (GHz): 1.086, 0.414, 0.368

**C=C[C@@]1(/C=C/c2cc(C(=O)O)ccc2NO)NCC[C@@H]1C, C16H20N2O3**

Harmonic vibrations (cm^-1): 17, 34, 47, 62, 73, 85, 95, 110, 134, 148, 155, 185, 211, 229, 248, 260, 296, 307, 330, 334, 354, 359, 389, 407, 446, 474, 496, 528, 548, 562, 583, 609, 630, 646, 684, 704, 720, 728, 753, 767, 786, 811, 845, 856, 865, 899, 907, 933, 946, 951, 959, 982, 985, 998, 1015, 1024, 1033, 1053, 1058, 1089, 1103, 1108, 1142, 1148, 1167, 1188, 1209, 1224, 1245, 1266, 1276, 1292, 1301, 1315, 1317, 1328, 1337, 1350, 1361, 1376, 1386, 1396, 1410, 1435, 1451, 1460, 1491, 1493, 1504, 1508, 1531, 1538, 1627, 1658, 1685, 1703, 1790, 3029, 3035, 3058, 3061, 3073, 3111, 3117, 3120, 3132, 3138, 3149, 3162, 3201, 3216, 3235, 3236, 3518, 3557, 3782, 3823
Zero-point energy: 894.9 kJ/mol
Entropy at 298.15 K (vibrations below 60 cm^-1 counted as 60): 619.1 J/(mol K)
Rotational constants (GHz): 0.464, 0.163, 0.130

**C=C[C@@]1(/C=C/c2cc(C(=O)O)ccc2NO)NCC[C@H]1C, C16H20N2O3**

Harmonic vibrations (cm^-1): 16, 30, 38, 50, 68, 80, 90, 92, 144, 148, 182, 186, 212, 243, 247, 269, 300, 304, 318, 332, 357, 361, 405, 431, 466, 481, 507, 520, 546, 554, 576, 585, 607, 623, 628, 675, 707, 732, 753, 781, 783, 793, 860, 861, 867, 896, 920, 940, 954, 956, 960, 982, 992, 1005, 1013, 1018, 1045, 1054, 1084, 1106, 1118, 1129, 1135, 1158, 1165, 1188, 1196, 1221, 1239, 1260, 1283, 1303, 1315, 1318, 1320, 1327, 1346, 1353, 1368, 1387, 1394, 1397, 1416, 1427, 1452, 1458, 1489, 1493, 1506, 1510, 1533, 1533, 1630, 1657, 1686, 1695, 1793, 3005, 3013, 3033, 3050, 3074, 3106, 3110, 3115, 3119, 3145, 3151, 3160, 3209, 3209, 3235, 3247, 3521, 3570, 3780, 3823
Zero-point energy: 894.9 kJ/mol
Entropy at 298.15 K (vibrations below 60 cm^-1 counted as 60): 620.2 J/(mol K)
Rotational constants (GHz): 0.428, 0.165, 0.129

**C=C[C@@]1(/C=C\c2cc(C(=O)O)ccc2NO)NCC[C@H]1C, C16H20N2O3**

Harmonic vibrations (cm^-1): 28, 43, 52, 72, 92, 94, 119, 142, 156, 166, 182, 194, 203, 233, 244, 277, 301, 307, 324, 333, 348, 358, 432, 458, 474, 499, 511, 526, 529, 547, 594, 612, 628, 638, 674, 712, 715, 747, 753, 766, 784, 807, 816, 849, 864, 907, 910, 937, 949, 953, 957, 977, 994, 997, 1010, 1026, 1031, 1053, 1068, 1107, 1112, 1130, 1134, 1147, 1165, 1183, 1209, 1223, 1252, 1263, 1284, 1294, 1310, 1318, 1323, 1343, 1354, 1358, 1385, 1388, 1390, 1416, 1417, 1434, 1454, 1478, 1496, 1505, 1510, 1524, 1528, 1556, 1628, 1650, 1688, 1695, 1789, 3003, 3034, 3058, 3066, 3099, 3107, 3115, 3118, 3119, 3142, 3150, 3165, 3197, 3206, 3238, 3243, 3367, 3505, 3782, 3825
Zero-point energy: 896.9 kJ/mol
Entropy at 298.15 K (vibrations below 60 cm^-1 counted as 60): 603.3 J/(mol K)
Rotational constants (GHz): 0.551, 0.191, 0.163

**C=C[C@@]1(/C=N/O)CCSC[C@@H]1Cl, C8H12ClNOS**

Harmonic vibrations (cm^-1): 69, 71, 84, 148, 157, 173, 202, 242, 256, 296, 313, 349, 367, 404, 416, 458, 497, 559, 592, 662, 697, 746, 792, 799, 845, 934, 947, 958, 968, 977, 1012, 1016, 1043, 1049, 1131, 1149, 1169, 1176, 1221, 1258, 1271, 1290, 1308, 1326, 1344, 1365, 1384, 1442, 1456, 1469, 1473, 1480, 1686, 1698, 3042, 3056, 3071, 3094, 3098, 3128, 3129, 3132, 3140, 3155, 3243, 3842
Zero-point energy: 504.4 kJ/mol
Entropy at 298.15 K (vibrations below 60 cm^-1 counted as 60): 464.7 J/(mol K)
Rotational constants (GHz): 0.769, 0.634, 0.495